# Heats of reaction (calculated, gas phase, 298.15 K, machine-learned potential, ±0.8 kcal/mol)

reaction: reaction enthalpy (kcal/mol); ΔG (kcal/mol)
CC(=O)Nc1ccc(P(=O)(O)O)cc1 + O[N+](=O)[O-] -> CC(=O)Nc1ccc(P(=O)(O)O)cc1[N+](=O)[O-] + O: -29.3; -27.4
CC(=O)Nc1ccc(P(=O)(O)O)cc1 + ClCl -> O=C(CCl)Nc1ccc(P(=O)(O)O)cc1 + Cl: -27.0; -25.7
C#Cc1ccc2nc(CC)[nH]c2c1 + ClCl -> C#Cc1ccc2nc(CC)[nH]c2c1Cl + Cl: -29.2; -28.6
C#Cc1ccc2nc(CC)[nH]c2c1 + [H][H] -> C=Cc1ccc2nc(CC)[nH]c2c1: -40.7; -31.9
C=Cc1c[nH]c([N+](=O)[O-])n1 + Br -> O=[N+]([O-])c1nc(CCBr)c[nH]1: -15.2; -4.4
C=Cc1c[nH]c([N+](=O)[O-])n1 + [H][H] -> CCc1c[nH]c([N+](=O)[O-])n1: -28.3; -20.0